Computed forces (hartree/bohr, ±0.00018) and positions (bohr), a distorted molecule. Atoms in the order of the SMILES, hydrogens last

**CS(=O)(=O)[C@@H]1C=CCC[C@H]1Cl**

Energy above the relaxed shape: 0.0188 hartree

22
forces, positions
C -0.0047 0.0346 -0.0307 4.347 -0.150 -3.594
S -0.0226 -0.1440 -0.0055 1.606 1.621 -2.677
O 0.0048 0.0110 0.0048 -0.460 0.583 -4.122
O 0.0251 0.1249 -0.0066 2.174 4.117 -2.685
C -0.0076 -0.0148 0.0051 1.241 0.740 0.588
C -0.0072 -0.0203 -0.0016 0.956 -2.045 0.995
C 0.0108 0.0279 -0.0038 -1.230 -3.205 1.652
C 0.0296 0.0287 0.0287 -3.626 -1.763 2.162
C 0.0130 -0.0354 -0.0001 -3.515 0.992 1.120
C -0.0078 0.0334 -0.0093 -0.970 2.184 1.672
Cl 0.0000 -0.0002 -0.0012 -0.525 2.545 5.019
H 0.0109 0.0020 0.0089 5.887 0.428 -2.425
H -0.0070 -0.0133 0.0263 4.752 0.539 -5.599
H -0.0040 -0.0145 -0.0018 3.999 -2.124 -3.500
H 0.0050 0.0050 0.0025 2.981 1.372 1.453
H -0.0053 0.0021 0.0010 2.657 -3.182 0.729
H 0.0039 -0.0078 0.0005 -1.306 -5.207 1.938
H 0.0030 0.0003 -0.0183 -3.929 -1.727 4.270
H -0.0303 -0.0174 -0.0159 -5.161 -2.721 1.405
H -0.0011 0.0048 0.0028 -3.712 0.863 -0.936
H -0.0100 0.0095 0.0032 -4.998 2.088 1.931
H 0.0013 -0.0162 0.0110 -0.963 4.148 0.871